Tautomers, computed (gas phase, 298.15 K, from a machine-learned potential, ±3 kJ/mol):

tautomer A: tautomer B, ΔH (A to B) (kJ/mol), ΔG (A to B) (kJ/mol), B at equilibrium (%)
- CC(=O)c1cccc(CCC(C)(C)C)c1: C=C(O)c1cccc(CCC(C)(C)C)c1, 52, 54, <1
- CN(CCO)C(=O)Cc1ccc(Cl)cc1: CN(CCO)C(O)=Cc1ccc(Cl)cc1, 83, 85, <1